Bond dissociation enthalpy by substituent, calculated (isolated molecules, 298.15 K, from a machine-learned potential, ±0.5 kcal/mol):

substituent: molecule, product, bond dissociation enthalpy (kcal/mol)
4-cyanophenyl: C#CCCC(CN)c1ccc(C#N)cc1, C#CC[CH2] + N#Cc1ccc([CH]CN)cc1, 79.2
hydroxy: C#CCCC(O)CN, C#CC[CH2] + NC[CH]O, 87.0
2-hydroxyethyl: C#CCCC(CN)CCO, C#CC[CH2] + NC[CH]CCO, 86.8
phenoxy: C#CCCC(CN)Oc1ccccc1, C#CC[CH2] + NC[CH]Oc1ccccc1, 88.4
propynyl: C#CCCC(C#CC)CN, C#CC[CH2] + CC#C[CH]CN, 79.8
isopropenyl: C#CCCC(CN)C(=C)C, C#CC[CH2] + C=C(C)[CH]CN, 78.2
isopropyl: C#CCCC(CN)C(C)C, C#CC[CH2] + CC(C)[CH]CN, 88.0
chloromethyl: C#CCCC(CN)CCl, C#CC[CH2] + NC[CH]CCl, 88.1
H: C#CCCCCN, C#CC[CH2] + [CH2]CN, 90.4

methyl: CC(N)c1ccccc1, CC(N)c1c[c]ccc1 + [H], 112.3
methoxycarbonyl: COC(=O)C(N)c1ccccc1, COC(=O)C(N)c1c[c]ccc1 + [H], 112.6
hydroxy: NC(O)c1ccccc1, NC(O)c1c[c]ccc1 + [H], 112.5
amino: NC(N)c1ccccc1, NC(N)c1c[c]ccc1 + [H], 112.3
phenoxy: NC(Oc1ccccc1)c1ccccc1, NC(Oc1ccccc1)c1c[c]ccc1 + [H], 112.6
ethyl: CCC(N)c1ccccc1, CCC(N)c1c[c]ccc1 + [H], 112.5

azido: CC(=O)OCNC(=O)CN=[N+]=[N-], CC(=O)OC[N]C(=O)CN=[N+]=[N-] + [H], 113.7
trifluoromethyl: CC(=O)OCNC(=O)CC(F)(F)F, CC(=O)OC[N]C(=O)CC(F)(F)F + [H], 112.2
carboxy: CC(=O)OCNC(=O)CC(=O)O, CC(=O)OC[N]C(=O)CC(=O)O + [H], 112.5
diazomethyl: CC(=O)OCNC(=O)CC=[N+]=[N-], CC(=O)OC[N]C(=O)CC=[N+]=[N-] + [H], 110.3
sulfooxy: CC(=O)OCNC(=O)COS(=O)(=O)O, CC(=O)OC[N]C(=O)COS(=O)(=O)O + [H], 111.6
chloro: CC(=O)OCNC(=O)CCl, CC(=O)OC[N]C(=O)CCl + [H], 113.3
hydroxymethyl: CC(=O)OCNC(=O)CCO, CC(=O)OC[N]C(=O)CCO + [H], 111.6
methylsulfonyl: CC(=O)OCNC(=O)CS(C)(=O)=O, CC(=O)OC[N]C(=O)CS(C)(=O)=O + [H], 112.4
allyl: C=CCCC(=O)NCOC(C)=O, C=CCCC(=O)[N]COC(C)=O + [H], 111.0
dimethoxyphosphoryl: COP(=O)(CC(=O)NCOC(C)=O)OC, COP(=O)(CC(=O)[N]COC(C)=O)OC + [H], 113.1
formyl: CC(=O)OCNC(=O)CC=O, CC(=O)OC[N]C(=O)CC=O + [H], 110.8
propynyl: CC#CCC(=O)NCOC(C)=O, CC#CCC(=O)[N]COC(C)=O + [H], 112.0